## Conformers of COC(=O)c1cccc(C(C)=O)c1, computed (isolated molecules, atoms numbered as in the SMILES, hydrogens last, ±0.4 kJ/mol)

conformer  shape                                                   energy above the lowest (kJ/mol)
1          C1-O2-C3-O4 0°; O2-C3-C5-C6 0°; C8-C9-C10-C11 180°      0.00
2          C1-O2-C3-O4 0°; O2-C3-C5-C6 -180°; C8-C9-C10-C11 -180°  0.75
3          C1-O2-C3-O4 0°; O2-C3-C5-C6 -180°; C8-C9-C10-C11 -1°    2.26
4          C1-O2-C3-O4 0°; O2-C3-C5-C6 0°; C8-C9-C10-C11 -1°       4.56